Reaction thermochemistry (computed, isolated molecules, 298.15 K, from a machine-learned potential, ±0.03 eV):

| reaction | ΔH (eV) | ΔG (eV) |
| --- | --- | --- |
| COC(=O)N1CCOC(SC)C1 + OO (hydrogen peroxide) → COC(=O)N1CCOC(S(C)=O)C1 + O (water) | -2.139 | -2.087 |
| COC(=O)N1CCOC([N+](=O)[O-])C1 + O (water) → CO (methanol) + O=C(O)N1CCOC([N+](=O)[O-])C1 | 0.200 | 0.141 |
| COC(=O)N1CCOC(c2ccccc2)C1 + ClCl (chlorine) → COC(=O)N1CCOC(c2ccccc2Cl)C1 + Cl (hydrogen chloride) | -1.291 | -1.247 |